Computed deprotonation enthalpies (isolated molecules, 298.15 K, from a machine-learned potential, ±0.5 kcal/mol):

**FC(F)c1ncc[nH]1**

ion formed: atom, deprotonation enthalpy (kcal/mol)
- FC(F)c1ncc[n-]1: N, 339.4

**FC(F)c1nccc2c(COc3nnc[nH]3)cccc12**

- FC(F)c1nccc2c(COc3nnc[n-]3)cccc12: N, 330.7

**FC(F)c1nnn[nH]1**

- FC(F)c1nnn[n-]1: N, 320.2